## Computed reaction enthalpies from bond strengths (isolated molecules, 298.15 K, bond dissociation enthalpies in kJ/mol, ±2 kJ/mol)

CC(F)c1ccccc1 + methane (C) -> fluoromethane (CF) + ethylbenzene (CCc1ccccc1): ΔH 37.5 kJ/mol
  broken: F-C in CC(F)c1ccccc1 426.9, C-H in methane (C) 438.0
  formed: F-C in fluoromethane (CF) 461.5, C-H in ethylbenzene (CCc1ccccc1) 365.9